# Computed isomers (gas phase, 298.15 K, ±0.3 kcal/mol)

## C7H10O6S

isomer,relative enthalpy (kcal/mol)
CC(=O)O[C@H]1C[C@H](S(C)(=O)=O)OC1=O,0.0
CC(=O)O[C@H]1C[C@@H](S(C)(=O)=O)OC1=O,2.7

## C15H21F5N2Si

isomer,relative enthalpy (kcal/mol)
C[Si](C)(CC(F)(F)F)[C@H]1[C@H](/C=C/c2cn[nH]c2)CC[C@@H]1C(F)F,0.0
C[Si](C)(CC(F)(F)F)[C@H]1[C@H](C(F)F)CC[C@H]1/C=C/c1cn[nH]c1,2.0
C[Si](C)(CC(F)(F)F)[C@@H]1[C@H](C(F)F)CC[C@H]1/C=C/c1cn[nH]c1,2.5
C[Si](C)(CC(F)(F)F)[C@H]1[C@@H](/C=C\c2cn[nH]c2)CC[C@H]1C(F)F,4.7

## C15H22N6S

isomer,relative enthalpy (kcal/mol)
C(=N\c1cncnn1)/[C@H]1SCC[C@]23CNCN[C@H]2CCC[C@H]13,0.0
C(=N/c1cncnn1)/[C@H]1SCC[C@@]23CNCN[C@H]2CCC[C@@H]13,3.3
C(=N/c1cncnn1)/[C@H]1SCC[C@]23CNCN[C@@H]2CCC[C@H]13,5.3
C(=N/c1cncnn1)/[C@H]1SCC[C@@]23CNCN[C@@H]2CCC[C@@H]13,7.5